**Torsional profiles, computed (gas phase, the rest relaxed at each angle, atoms numbered as in the SMILES, hydrogens last, machine-learned potential, ±0.1 kcal/mol)**

FC(F)(F)C1C=CC=C1

F1-C2-C5-C6 angle (degrees): relative energy (kcal/mol)
- 0: 4.9
- 30: 2.2
- 60: 0.0
- 90: 2.2
- 120: 4.9
- 150: 2.3
- 180: 0.0
- 210: 2.3
- 240: 4.9
- 270: 2.2
- 300: 0.0
- 330: 2.2

CCCS

C1-C2-C3-S4 angle (degrees): relative energy (kcal/mol)
- 0: 5.4
- 30: 2.7
- 60: 0.2
- 90: 1.4
- 120: 3.5
- 150: 1.5
- 180: 0.0
- 210: 1.5
- 240: 3.5
- 270: 1.4
- 300: 0.2
- 330: 2.7

CC(C)(C)[C@@H]1C=CCCC1

C1-C2-C5-C6 angle (degrees): relative energy (kcal/mol)
- 0: 6.5
- 30: 2.5
- 60: 0.0
- 90: 2.4
- 120: 6.5
- 150: 2.7
- 180: 0.0
- 210: 2.4
- 240: 6.5
- 270: 2.5
- 300: 0.1
- 330: 2.6

O=c1cc(-c2ccco2)cc[nH]1

C3-C4-C5-C6 angle (degrees): relative energy (kcal/mol)
- 0: 0.3
- 30: 0.9
- 60: 3.2
- 90: 5.6
- 120: 3.7
- 150: 0.9
- 180: 0.0
- 210: 0.9
- 240: 3.7
- 270: 5.6
- 300: 3.2
- 330: 0.9

O=CC1=NOCC1

O1-C2-C3-N4 angle (degrees): relative energy (kcal/mol)
- 0: 6.6
- 30: 6.8
- 60: 8.1
- 90: 9.1
- 120: 5.7
- 150: 1.5
- 180: 0.0
- 210: 1.5
- 240: 5.7
- 270: 9.1
- 300: 8.1
- 330: 6.8